Calculated reaction enthalpies from bond strengths (isolated molecules, 298.15 K, bond dissociation enthalpies in kcal/mol, ±0.6 kcal/mol):

CC(N)(C#N)CC#N + Cl -> NCl + CC(C#N)CC#N: ΔH 28.6 kcal/mol
  broken: N-C in CC(N)(C#N)CC#N 78.4, Cl-H in Cl 103.0
  formed: N-Cl in NCl 61.3, C-H in CC(C#N)CC#N 91.5

COP(=O)(Cc1ccccc1)OC + F -> COP(=O)(Cc1ccc(F)cc1)OC + [H][H]: ΔH 18.6 kcal/mol
  broken: C-H in COP(=O)(Cc1ccccc1)OC 112.9, F-H in F 136.3
  formed: C-F in COP(=O)(Cc1ccc(F)cc1)OC 126.5, H-H in [H][H] 104.1

CC(=O)OCN(C)C(=O)CCC#N + S -> CC(=O)OCS + CNC(=O)CCC#N: ΔH 0.8 kcal/mol
  broken: C-N in CC(=O)OCN(C)C(=O)CCC#N 92.2, S-H in S 90.9
  formed: C-S in CC(=O)OCS 74.6, N-H in CNC(=O)CCC#N 107.7

O=C(Nc1ccc([N+](=O)[O-])cc1)NC1CO1 + [H][H] -> NC1CO1 + O=CNc1ccc([N+](=O)[O-])cc1: ΔH 1.5 kcal/mol
  broken: N-C in O=C(Nc1ccc([N+](=O)[O-])cc1)NC1CO1 92.3, H-H in [H][H] 104.1
  formed: N-H in NC1CO1 100.4, C-H in O=CNc1ccc([N+](=O)[O-])cc1 94.5